# Conformers of C[C@@]1(COC(=O)NC(N)=O)C[C@@H]2CCCCC[C@@H]2S1, calculated (isolated molecules, atoms numbered as in the SMILES, hydrogens last, ±0.004 eV)

conformer: shape | relative energy (eV)
1: C1-C2-C3-O4 -179°; C2-C3-O4-C5 104°; C3-O4-C5-O6 14°; O4-C5-N7-C8 179°; C5-N7-C8-N9 4°; hydrogen bond N9-H···O6 1.95 Å | 0.000
2: C1-C2-C3-O4 57°; C2-C3-O4-C5 103°; C3-O4-C5-O6 2°; O4-C5-N7-C8 -179°; C5-N7-C8-N9 -1°; hydrogen bond N9-H···O6 1.96 Å | 0.005
3: C1-C2-C3-O4 -60°; C2-C3-O4-C5 105°; C3-O4-C5-O6 3°; O4-C5-N7-C8 -180°; C5-N7-C8-N9 0°; hydrogen bond N9-H···O6 1.95 Å | 0.115
4: C1-C2-C3-O4 178°; C2-C3-O4-C5 176°; C3-O4-C5-O6 2°; O4-C5-N7-C8 -179°; C5-N7-C8-N9 1°; hydrogen bond N9-H···O6 1.95 Å | 0.186